Computed bond dissociation enthalpies (gas phase, 298.15 K, ±2 kJ/mol)

NC(F)C(=O)OCC1CC1

bond	radicals formed	bond dissociation enthalpy (kJ/mol)
C-H	NC(F)C(=O)OCC1[CH]C1 + hydrogen atom, [H]	458.0
C-H	NC(F)C(=O)OC[C]1CC1 + hydrogen atom, [H]	449.9
N-H	[NH]C(F)C(=O)OCC1CC1 + hydrogen atom, [H]	443.2
C-O	NC(F)[C]=O + [O]CC1CC1	420.8
C-C	[CH2]OC(=O)C(N)F + [CH]1CC1	416.8
C-F	N[CH]C(=O)OCC1CC1 + fluorine atom, [F]	411.0
C-H	NC(F)C(=O)O[CH]C1CC1 + hydrogen atom, [H]	404.4
C-O	NC(F)C([O])=O + [CH2]C1CC1	376.5
C-C	N[CH]F + O=[C]OCC1CC1	374.9
C-N	amino radical, [NH2] + O=C([CH]F)OCC1CC1	371.3
C-H	N[C](F)C(=O)OCC1CC1 + hydrogen atom, [H]	370.1

NS(=O)(=O)Cc1ccc(C(F)(F)F)cc1

bond	radicals formed	bond dissociation enthalpy (kJ/mol)
C-F	NS(=O)(=O)Cc1ccc([C](F)F)cc1 + fluorine atom, [F]	497.1
C-H	NS(=O)(=O)Cc1c[c]c(C(F)(F)F)cc1 + hydrogen atom, [H]	478.5
C-H	NS(=O)(=O)Cc1[c]cc(C(F)(F)F)cc1 + hydrogen atom, [H]	478.4
C-C	NS(=O)(=O)Cc1cc[c]cc1 + F[C](F)F	461.9
N-H	[NH]S(=O)(=O)Cc1ccc(C(F)(F)F)cc1 + hydrogen atom, [H]	446.7
C-C	[CH2]S(N)(=O)=O + FC(F)(F)c1cc[c]cc1	443.8
C-H	NS(=O)(=O)[CH]c1ccc(C(F)(F)F)cc1 + hydrogen atom, [H]	389.3
N-S	amino radical, [NH2] + O=[S](=O)Cc1ccc(C(F)(F)F)cc1	328.2
C-S	N[S](=O)=O + [CH2]c1ccc(C(F)(F)F)cc1	263.3